**Bond dissociation enthalpies (computed, isolated molecules, 298.15 K, ±0.5 kcal/mol)**

**CC(=O)C1(C)OCCO1**

bond	radicals formed	bond dissociation enthalpy (kcal/mol)
C-C	CC(=O)[C]1OCCO1 + methyl radical ([CH3])	76.3
C-C	acetyl radical (C[C]=O) + C[C]1OCCO1	76.3
C-C	methyl radical ([CH3]) + CC1([C]=O)OCCO1	83.8
C-H	CC(=O)C1(C)O[CH]CO1 + hydrogen atom ([H])	95.6
C-H	[CH2]C(=O)C1(C)OCCO1 + hydrogen atom ([H])	96.6
C-H	[CH2]C1(C(C)=O)OCCO1 + hydrogen atom ([H])	104.1

**CC(=O)NC1(C)OCCO1**

bond	radicals formed	bond dissociation enthalpy (kcal/mol)
C-C	methyl radical ([CH3]) + CC1(N[C]=O)OCCO1	86.8
C-C	CC(=O)N[C]1OCCO1 + methyl radical ([CH3])	88.9
C-N	CC([NH])=O + C[C]1OCCO1	94.3
C-N	acetyl radical (C[C]=O) + CC1([NH])OCCO1	94.8
C-H	CC(=O)NC1(C)O[CH]CO1 + hydrogen atom ([H])	95.6
C-H	[CH2]C(=O)NC1(C)OCCO1 + hydrogen atom ([H])	98.4
C-H	[CH2]C1(NC(C)=O)OCCO1 + hydrogen atom ([H])	104.8
N-H	CC(=O)[N]C1(C)OCCO1 + hydrogen atom ([H])	107.5

**CC(=O)OC1(C)OCCO1**

bond	radicals formed	bond dissociation enthalpy (kcal/mol)
C-O	CC([O])=O + C[C]1OCCO1	91.4
C-C	methyl radical ([CH3]) + CC1(O[C]=O)OCCO1	92.8
C-C	CC(=O)O[C]1OCCO1 + methyl radical ([CH3])	93.5
C-H	CC(=O)OC1(C)O[CH]CO1 + hydrogen atom ([H])	96.9
C-H	[CH2]C(=O)OC1(C)OCCO1 + hydrogen atom ([H])	98.6
C-O	acetyl radical (C[C]=O) + CC1([O])OCCO1	99.4
C-H	[CH2]C1(OC(C)=O)OCCO1 + hydrogen atom ([H])	105.4

**CC(C)(C)C1(C)OCCO1**

bond	radicals formed	bond dissociation enthalpy (kcal/mol)
C-C	tert-butyl radical (C[C](C)C) + C[C]1OCCO1	82.3
C-C	CC(C)(C)[C]1OCCO1 + methyl radical ([CH3])	85.5
C-C	methyl radical ([CH3]) + C[C](C)C1(C)OCCO1	86.7
C-H	CC(C)(C)C1(C)O[CH]CO1 + hydrogen atom ([H])	95.7
C-H	[CH2]C(C)(C)C1(C)OCCO1 + hydrogen atom ([H])	101.9
C-H	[CH2]C1(C(C)(C)C)OCCO1 + hydrogen atom ([H])	102.7